Bond dissociation enthalpies (calculated, gas phase, 298.15 K, machine-learned potential, ±0.5 kcal/mol)

C#CCC=NCCN:

bond  radicals formed                        bond dissociation enthalpy (kcal/mol)
C-H   [C]#CCC=NCCN + hydrogen atom ([H])     133.4
C-C   [C]#C + [CH2]C=NCCN                    113.1
N-H   C#CCC=NCC[NH] + hydrogen atom ([H])    101.0
C-H   C#CC[C]=NCCN + hydrogen atom ([H])     98.9
C-H   C#CCC=NC[CH]N + hydrogen atom ([H])    92.9
C-H   C#CCC=N[CH]CN + hydrogen atom ([H])    87.9
C-N   C#CCC=NC[CH2] + amino radical ([NH2])  87.3
C-H   C#C[CH]C=NCCN + hydrogen atom ([H])    81.2
C-C   C#C[CH2] + [CH]=NCCN                   78.7
C-N   C#CCC=[N] + [CH2]CN                    77.7
C-C   C#CCC=N[CH2] + [CH2]N                  72.5

C#CCC=NCCO:

bond  radicals formed                          bond dissociation enthalpy (kcal/mol)
C-H   [C]#CCC=NCCO + hydrogen atom ([H])       133.5
C-C   [C]#C + [CH2]C=NCCO                      112.8
O-H   C#CCC=NCC[O] + hydrogen atom ([H])       107.0
C-H   C#CC[C]=NCCO + hydrogen atom ([H])       98.5
C-O   C#CCC=NC[CH2] + hydroxyl radical ([OH])  96.2
C-H   C#CCC=NC[CH]O + hydrogen atom ([H])      95.0
C-H   C#CCC=N[CH]CO + hydrogen atom ([H])      86.9
C-H   C#C[CH]C=NCCO + hydrogen atom ([H])      81.0
C-C   C#C[CH2] + [CH]=NCCO                     78.7
C-N   C#CCC=[N] + [CH2]CO                      78.0
C-C   C#CCC=N[CH2] + [CH2]O                    77.1

C#CCC=NCCl:

bond  radicals formed                      bond dissociation enthalpy (kcal/mol)
C-H   [C]#CCC=NCCl + hydrogen atom ([H])   133.6
C-C   [C]#C + [CH2]C=NCCl                  110.0
C-H   C#CC[C]=NCCl + hydrogen atom ([H])   99.4
C-H   C#CCC=N[CH]Cl + hydrogen atom ([H])  85.3
C-H   C#C[CH]C=NCCl + hydrogen atom ([H])  80.8
C-C   C#C[CH2] + [CH]=NCCl                 79.5
C-N   C#CCC=[N] + [CH2]Cl                  73.2
C-Cl  C#CCC=N[CH2] + chlorine atom ([Cl])  71.7

C#CCC=NCOC:

bond  radicals formed                        bond dissociation enthalpy (kcal/mol)
C-H   [C]#CCC=NCOC + hydrogen atom ([H])     133.4
C-C   [C]#C + [CH2]C=NCOC                    113.1
C-H   C#CC[C]=NCOC + hydrogen atom ([H])     99.0
C-H   C#CCC=NCO[CH2] + hydrogen atom ([H])   96.7
C-O   C#CCC=NC[O] + methyl radical ([CH3])   82.6
C-H   C#C[CH]C=NCOC + hydrogen atom ([H])    81.5
C-H   C#CCC=N[CH]OC + hydrogen atom ([H])    79.3
C-C   C#C[CH2] + [CH]=NCOC                   78.9
C-O   C#CCC=N[CH2] + methoxy radical (C[O])  76.6
C-N   C#CCC=[N] + [CH2]OC                    75.1

C#CCC=NCSC:

bond  radicals formed                       bond dissociation enthalpy (kcal/mol)
C-H   [C]#CCC=NCSC + hydrogen atom ([H])    133.5
C-C   [C]#C + [CH2]C=NCSC                   112.6
C-H   C#CC[C]=NCSC + hydrogen atom ([H])    99.0
C-H   C#CCC=NCS[CH2] + hydrogen atom ([H])  94.7
C-H   C#C[CH]C=NCSC + hydrogen atom ([H])   82.3
C-H   C#CCC=N[CH]SC + hydrogen atom ([H])   81.1
C-C   C#C[CH2] + [CH]=NCSC                  79.0
C-S   C#CCC=NC[S] + methyl radical ([CH3])  74.6
C-N   C#CCC=[N] + [CH2]SC                   68.2
C-S   C#CCC=N[CH2] + C[S]                   61.6

C#CCC=NC[N+](=O)[O-]:

bond  radicals formed                                bond dissociation enthalpy (kcal/mol)
C-H   [C]#CCC=NC[N+](=O)[O-] + hydrogen atom ([H])   133.7
C-C   [C]#C + [CH2]C=NC[N+](=O)[O-]                  113.2
C-H   C#CC[C]=NC[N+](=O)[O-] + hydrogen atom ([H])   99.7
C-H   C#CCC=N[CH][N+](=O)[O-] + hydrogen atom ([H])  86.8
C-H   C#C[CH]C=NC[N+](=O)[O-] + hydrogen atom ([H])  81.1
C-C   C#C[CH2] + [CH]=NC[N+](=O)[O-]                 80.0
C-N   C#CCC=[N] + [CH2][N+](=O)[O-]                  74.0
C-N   C#CCC=N[CH2] + O=[N+][O-]                      47.6

C#CCN=CCBr:

bond  radicals formed                      bond dissociation enthalpy (kcal/mol)
C-H   [C]#CCN=CCBr + hydrogen atom ([H])   133.6
C-C   [C]#C + [CH2]N=CCBr                  109.6
C-H   C#CCN=[C]CBr + hydrogen atom ([H])   99.5
C-C   [CH]=NCC#C + [CH2]Br                 89.7
C-H   C#CCN=C[CH]Br + hydrogen atom ([H])  89.0
C-H   C#C[CH]N=CCBr + hydrogen atom ([H])  79.4
C-N   C#C[CH2] + [N]=CCBr                  63.0
C-Br  C#CCN=C[CH2] + bromine atom ([Br])   59.0

C#CCN=CCC:

bond  radicals formed                        bond dissociation enthalpy (kcal/mol)
C-H   [C]#CCN=CCC + hydrogen atom ([H])      133.0
C-C   [C]#C + [CH2]N=CCC                     112.3
C-H   C#CCN=CC[CH2] + hydrogen atom ([H])    102.8
C-H   C#CCN=[C]CC + hydrogen atom ([H])      98.2
C-C   [CH]=NCC#C + ethyl radical ([CH2]C)    91.7
C-H   C#CCN=C[CH]C + hydrogen atom ([H])     88.4
C-H   C#C[CH]N=CCC + hydrogen atom ([H])     81.1
C-C   C#CCN=C[CH2] + methyl radical ([CH3])  80.4
C-N   C#C[CH2] + CCC=[N]                     62.5